Computed deprotonation enthalpies (isolated molecules, 298.15 K, machine-learned potential, ±0.6 kcal/mol):

CC(=O)Oc1cccc2cc(C(C)(C)C)[nH]c12

ion formed: atom | deprotonation enthalpy (kcal/mol)
- CC(=O)Oc1cccc2cc(C(C)(C)C)[n-]c12: N | 341.2
- [CH2-]C(=O)Oc1cccc2cc(C(C)(C)C)[nH]c12: C | 354.5

CC(C)CC(=O)NCS(C)(=O)=O

- CC(C)CC(=O)[N-]CS(C)(=O)=O: N | 341.5
- CC(C)[CH-]C(=O)NCS(C)(=O)=O: C | 358.0
- [CH2-]S(=O)(=O)CNC(=O)CC(C)C: C | 359.7
- CC(C)CC(=O)N[CH-]S(C)(=O)=O: C | 360.8

CC(=O)c1cc([N+](=O)[O-])nc(C=O)n1

- [CH2-]C(=O)c1cc([N+](=O)[O-])nc(C=O)n1: C | 339.6

FC(F)(F)c1ccc2ccc(S)cc2n1

- FC(F)(F)c1ccc2ccc([S-])cc2n1: S | 327.7

NCc1ccc2cc(Cl)oc2c1

- [NH-]Cc1ccc2cc(Cl)oc2c1: N | 386.8